Vibrations, calculated (isolated molecules, harmonic):

**C=CO[C@@H](/C=C\c1ccc(C)cc1)CC#N, C14H15NO**

Frequencies (harmonic, cm-1): 9, 17, 29, 58, 68, 86, 105, 139, 166, 199, 246, 260, 327, 339, 352, 377, 383, 413, 465, 479, 513, 593, 641, 667, 685, 713, 718, 756, 778, 829, 834, 844, 858, 870, 891, 969, 987, 989, 991, 995, 1008, 1019, 1040, 1065, 1069, 1106, 1130, 1200, 1207, 1235, 1242, 1252, 1258, 1312, 1316, 1339, 1350, 1361, 1379, 1419, 1426, 1440, 1449, 1466, 1495, 1501, 1552, 1613, 1662, 1678, 1696, 2301, 3041, 3061, 3072, 3107, 3123, 3130, 3154, 3170, 3170, 3180, 3183, 3186, 3188, 3212, 3274
Zero-point energy: 159.4 kcal/mol
Entropy at 298.15 K (vibrations below 60 cm^-1 counted as 60): 538.2 J/(mol K)
Rotational constants (GHz): 0.848, 0.304, 0.258

**[SiH3][C@@H]1C=CC1, C4H8Si**

Frequencies (harmonic, cm-1): 142, 161, 206, 379, 554, 647, 650, 790, 869, 904, 930, 935, 944, 962, 966, 987, 1017, 1088, 1140, 1176, 1220, 1230, 1321, 1478, 1603, 2240, 2243, 2247, 3045, 3053, 3104, 3188, 3218
Zero-point energy: 63.8 kcal/mol
Entropy at 298.15 K (vibrations below 60 cm^-1 counted as 60): 320.4 J/(mol K)
Rotational constants (GHz): 9.090, 2.748, 2.435

**C=CCc1cc(-c2ccncc2)no1, C11H10N2O**

Frequencies (harmonic, cm-1): 15, 49, 57, 84, 111, 179, 219, 313, 335, 377, 381, 406, 472, 528, 588, 635, 676, 691, 700, 753, 779, 808, 845, 888, 920, 948, 950, 970, 983, 984, 1007, 1008, 1020, 1025, 1086, 1091, 1112, 1138, 1192, 1239, 1242, 1254, 1267, 1324, 1347, 1369, 1431, 1459, 1468, 1481, 1500, 1552, 1606, 1645, 1657, 1698, 3043, 3086, 3146, 3161, 3175, 3180, 3203, 3218, 3242, 3283
Zero-point energy: 118.1 kcal/mol
Entropy at 298.15 K (vibrations below 60 cm^-1 counted as 60): 458.6 J/(mol K)
Rotational constants (GHz): 1.856, 0.325, 0.280

**CP(C)[C@@H](O)/C=C/C#N, C6H10NOP**

Frequencies (harmonic, cm-1): 48, 68, 124, 144, 161, 178, 210, 236, 255, 268, 330, 349, 365, 482, 528, 653, 680, 717, 738, 822, 845, 895, 914, 952, 967, 993, 1034, 1137, 1200, 1251, 1314, 1318, 1326, 1336, 1397, 1464, 1469, 1477, 1482, 1683, 2274, 2985, 3033, 3037, 3122, 3127, 3128, 3130, 3183, 3216, 3815
Zero-point energy: 94.2 kcal/mol
Entropy at 298.15 K (vibrations below 60 cm^-1 counted as 60): 438.5 J/(mol K)
Rotational constants (GHz): 2.192, 0.757, 0.676

**CP(C)[C@@H](O)/C=C\C#N, C6H10NOP**

Frequencies (harmonic, cm-1): 58, 74, 119, 157, 165, 204, 220, 253, 269, 321, 333, 357, 379, 460, 551, 652, 694, 727, 738, 784, 832, 889, 905, 931, 968, 995, 1063, 1077, 1203, 1257, 1294, 1318, 1333, 1362, 1434, 1463, 1472, 1478, 1482, 1665, 2272, 3015, 3030, 3033, 3118, 3121, 3130, 3134, 3187, 3212, 3804
Zero-point energy: 94.3 kcal/mol
Entropy at 298.15 K (vibrations below 60 cm^-1 counted as 60): 431.8 J/(mol K)
Rotational constants (GHz): 1.877, 1.015, 0.842